Tautomeric equilibria (computed, gas phase, 298.15 K, ±0.7 kcal/mol):

tautomer A: tautomer B, ΔH (A to B) (kcal/mol), ΔG (A to B) (kcal/mol), B at equilibrium (%)
- CC(=O)Oc1cccc(C=CCN(C)C)c1: C=C(O)Oc1cccc(C=CCN(C)C)c1, 24.2, 24.7, <1